# Computed effects of one substituent (isolated molecules, 298.15 K, ±0.02 eV)

## Bond dissociation enthalpy

substituent	molecule	product	bond dissociation enthalpy (eV)
chloromethyl	CC(C)CC(N)CCl	CC(C)C[C](N)CCl + [H]	3.846
aminomethyl	CC(C)CC(N)CN	CC(C)C[C](N)CN + [H]	3.905
tert-butyl	CC(C)CC(N)C(C)(C)C	CC(C)C[C](N)C(C)(C)C + [H]	3.919
benzyl	CC(C)CC(N)Cc1ccccc1	CC(C)C[C](N)Cc1ccccc1 + [H]	3.926
methyl	CC(C)CC(C)N	C[C](N)CC(C)C + [H]	3.939
propargyl	C#CCC(N)CC(C)C	C#CC[C](N)CC(C)C + [H]	3.961
H	CC(C)CCN	CC(C)C[CH]N + [H]	3.963
carboxymethyl	CC(C)CC(N)CC(=O)O	CC(C)C[C](N)CC(=O)O + [H]	3.970

## Proton affinity

substituent	molecule	product	proton affinity (eV)
H	COCc1ccncc1	C[OH+]Cc1ccncc1	8.266
methoxy	COCOCc1ccncc1	COC[OH+]Cc1ccncc1	8.333
vinyl	C=CCOCc1ccncc1	C=CC[OH+]Cc1ccncc1	8.467
phenyl	c1ccc(COCc2ccncc2)cc1	c1ccc(C[OH+]Cc2ccncc2)cc1	8.587
trimethylsilyl	C[Si](C)(C)COCc1ccncc1	C[Si](C)(C)C[OH+]Cc1ccncc1	8.647
acetyl	CC(=O)COCc1ccncc1	CC(=O)C[OH+]Cc1ccncc1	8.687

substituent	molecule	product	proton affinity (eV)
cyano	N#CNC(N)=S	N#CNC(N)=[SH+]	8.544
nitro	NC(=S)N[N+](=O)[O-]	NC(=[SH+])N[N+](=O)[O-]	8.577
fluoro	NC(=S)NF	NC(=[SH+])NF	8.727
trifluoromethyl	NC(=S)NC(F)(F)F	NC(=[SH+])NC(F)(F)F	8.847
formyl	NC(=S)NC=O	NC(=[SH+])NC=O	8.920
methylsulfonyl	CS(=O)(=O)NC(N)=S	CS(=O)(=O)NC(N)=[SH+]	8.965
chloro	NC(=S)NCl	NC(=[SH+])NCl	9.003
carboxy	NC(=S)NC(=O)O	NC(=[SH+])NC(=O)O	9.017
cyanomethyl	N#CCNC(N)=S	N#CCNC(N)=[SH+]	9.074
bromo	NC(=S)NBr	NC(=[SH+])NBr	9.088
hydroxy	NC(=S)NO	NC(=[SH+])NO	9.151
fluoromethyl	NC(=S)NCF	NC(=[SH+])NCF	9.194
mercapto	NC(=S)NS	NC(=[SH+])NS	9.196
carbamoyl	NC(=O)NC(N)=S	NC(=O)NC(N)=[SH+]	9.216
4-nitrophenyl	NC(=S)Nc1ccc([N+](=O)[O-])cc1	NC(=[SH+])Nc1ccc([N+](=O)[O-])cc1	9.223
silyl	NC(=S)N[SiH3]	NC(=[SH+])N[SiH3]	9.233
4-cyanophenyl	N#Cc1ccc(NC(N)=S)cc1	N#Cc1ccc(NC(N)=[SH+])cc1	9.252
phenoxy	NC(=S)NOc1ccccc1	NC(=[SH+])NOc1ccccc1	9.259
H	NC(N)=S	NC(N)=[SH+]	9.278
4-pyridyl	NC(=S)Nc1ccncc1	NC(=[SH+])Nc1ccncc1	9.292
acetamido	CC(=O)NNC(N)=S	CC(=O)NNC(N)=[SH+]	9.331
4-(trifluoromethyl)phenyl	NC(=S)Nc1ccc(C(F)(F)F)cc1	NC(=[SH+])Nc1ccc(C(F)(F)F)cc1	9.348
oxiranyl	NC(=S)NC1CO1	NC(=[SH+])NC1CO1	9.389
2-thienyl	NC(=S)Nc1cccs1	NC(=[SH+])Nc1cccs1	9.448
propargyl	C#CCNC(N)=S	C#CCNC(N)=[SH+]	9.465
4-chlorophenyl	NC(=S)Nc1ccc(Cl)cc1	NC(=[SH+])Nc1ccc(Cl)cc1	9.467
isopropenyl	C=C(C)NC(N)=S	C=C(C)NC(N)=[SH+]	9.473
methyl	CNC(N)=S	CNC(N)=[SH+]	9.482
4-fluorophenyl	NC(=S)Nc1ccc(F)cc1	NC(=[SH+])Nc1ccc(F)cc1	9.484
methoxymethyl	COCNC(N)=S	COCNC(N)=[SH+]	9.501
cyclopropyl	NC(=S)NC1CC1	NC(=[SH+])NC1CC1	9.555
allyl	C=CCNC(N)=S	C=CCNC(N)=[SH+]	9.566
phenyl	NC(=S)Nc1ccccc1	NC(=[SH+])Nc1ccccc1	9.566
dimethylamino	CN(C)NC(N)=S	CN(C)NC(N)=[SH+]	9.577
dimethylphosphino	CP(C)NC(N)=S	CP(C)NC(N)=[SH+]	9.579
trimethylsilyl	C[Si](C)(C)NC(N)=S	C[Si](C)(C)NC(N)=[SH+]	9.603
cyclobutyl	NC(=S)NC1CCC1	NC(=[SH+])NC1CCC1	9.633
aminomethyl	NCNC(N)=S	NCNC(N)=[SH+]	9.648
tert-butyl	CC(C)(C)NC(N)=S	CC(C)(C)NC(N)=[SH+]	9.674
4-methoxyphenyl	COc1ccc(NC(N)=S)cc1	COc1ccc(NC(N)=[SH+])cc1	9.681